Conformers (calculated, gas phase, atoms numbered as in the SMILES, hydrogens last, ±0.1 kcal/mol)

C1CC[C@]23CCS[C@@H]2NC[C@H]3C1:

conformer	shape	energy above the lowest (kcal/mol)
1	C5 on C4 axial; C8 on C4 equatorial; C10 on C11 equatorial	0.00
2	differs in other angles	1.16
3	differs in other angles	1.71

O=S(=O)(NC[C@H]1C[C@H]2C[C@H](Cl)CCC[C@@H]12)c1ccnnn1:

conformer	shape	energy above the lowest (kcal/mol)
1	O1-S2-N4-C5 -48°; S2-N4-C5-C6 161°; N4-C5-C6-C7 -176°; O1-S2-C16-C17 -30°	0.00
2	O1-S2-N4-C5 -48°; S2-N4-C5-C6 -172°; N4-C5-C6-C7 64°; O1-S2-C16-C17 -34°	0.25
3	O1-S2-N4-C5 -29°; S2-N4-C5-C6 -91°; N4-C5-C6-C7 76°; O1-S2-C16-C17 -23°	0.83
4	O1-S2-N4-C5 38°; S2-N4-C5-C6 86°; N4-C5-C6-C7 163°; O1-S2-C16-C17 24°	1.64
5	O1-S2-N4-C5 -48°; S2-N4-C5-C6 166°; N4-C5-C6-C7 -175°; O1-S2-C16-C17 -31°	3.28

O=S(=O)(NC[C@H]1C[C@H]2C[C@@H](Cl)CCC[C@@H]12)c1ccnnn1:

conformer	shape	energy above the lowest (kcal/mol)
1	O1-S2-N4-C5 178°; S2-N4-C5-C6 160°; N4-C5-C6-C7 -176°; O1-S2-C16-C17 101°	0.00
2	O1-S2-N4-C5 177°; S2-N4-C5-C6 172°; N4-C5-C6-C7 65°; O1-S2-C16-C17 97°	0.67
3	O1-S2-N4-C5 48°; S2-N4-C5-C6 -163°; N4-C5-C6-C7 66°; O1-S2-C16-C17 31°	0.85
4	O1-S2-N4-C5 -160°; S2-N4-C5-C6 -149°; N4-C5-C6-C7 64°; O1-S2-C16-C17 17°	1.64
5	O1-S2-N4-C5 177°; S2-N4-C5-C6 161°; N4-C5-C6-C7 -177°; O1-S2-C16-C17 102°	1.81

N#C[C@H](Cc1ccccc1)N=O:

conformer	shape	energy above the lowest (kcal/mol)
1	C2-C3-C4-C5 -60°; C3-C4-C5-C6 -91°; C2-C3-N11-O12 1°	0.00
2	C2-C3-C4-C5 64°; C3-C4-C5-C6 -88°; C2-C3-N11-O12 -143°	0.37
3	C2-C3-C4-C5 174°; C3-C4-C5-C6 -86°; C2-C3-N11-O12 -129°	0.63
4	C2-C3-C4-C5 65°; C3-C4-C5-C6 84°; C2-C3-N11-O12 130°	0.87
5	C2-C3-C4-C5 -59°; C3-C4-C5-C6 -93°; C2-C3-N11-O12 -160°	1.46

CC(C)(C)[C@H]1CCC=C[C@H]1Oc1ccccc1:

conformer	shape	energy above the lowest (kcal/mol)
1	C1-C2-C5-C6 -166°; C9-C10-O11-C12 -80°; C10-O11-C12-C13 0°	0.00
2	C1-C2-C5-C6 76°; C9-C10-O11-C12 -76°; C10-O11-C12-C13 -5°	0.03
3	C1-C2-C5-C6 -44°; C9-C10-O11-C12 -67°; C10-O11-C12-C13 -43°	1.10

CC(C)(C)[C@H]1CCC=C[C@@H]1Oc1ccccc1:

conformer	shape	energy above the lowest (kcal/mol)
1	C1-C2-C5-C6 -171°; C9-C10-O11-C12 84°; C10-O11-C12-C13 176°	0.00
2	C1-C2-C5-C6 42°; C9-C10-O11-C12 160°; C10-O11-C12-C13 -7°	2.07
3	C1-C2-C5-C6 43°; C9-C10-O11-C12 163°; C10-O11-C12-C13 170°	2.11